**Acidities, computed (isolated molecules, 298.15 K, from a machine-learned potential, ±0.5 kcal/mol)**

O=C1CC(C(F)F)CO1:

ion formed: atom | deprotonation enthalpy (kcal/mol)
O=C1[CH-]C(C(F)F)CO1: C | 357.3

O=C1CC(C2CC2)CO1:

O=C1[CH-]C(C2CC2)CO1: C | 367.3

O=C1CC(C2CCC2)CO1:

O=C1[CH-]C(C2CCC2)CO1: C | 367.3

O=C1CC(C2CO2)CO1:

O=C1[CH-]C(C2CO2)CO1: C | 362.6